Electron affinities of radicals (calculated, isolated molecules, 298.15 K, ±1.9 kJ/mol)

{"radical": "[NH]c1ccc(Br)cc1", "anion": "[NH-]c1ccc(Br)cc1", "electron_affinity_kj_per_mol": 185}
{"radical": "[NH]c1ccc(C=O)cc1", "anion": "[NH-]c1ccc(C=O)cc1", "electron_affinity_kj_per_mol": 239}
{"radical": "[NH]c1ccc(CF)cc1", "anion": "[NH-]c1ccc(CF)cc1", "electron_affinity_kj_per_mol": 188}
{"radical": "[NH]c1ccc(CO)cc1", "anion": "[NH-]c1ccc(CO)cc1", "electron_affinity_kj_per_mol": 180}
{"radical": "Nc1ccc(C[O])cc1", "anion": "Nc1ccc(C[O-])cc1", "electron_affinity_kj_per_mol": 197}
{"radical": "[NH]c1ccc(Cl)cc1", "anion": "[NH-]c1ccc(Cl)cc1", "electron_affinity_kj_per_mol": 180}
{"radical": "[NH]c1ccc(N)cc1", "anion": "[NH-]c1ccc(N)cc1", "electron_affinity_kj_per_mol": 120}
{"radical": "[NH]c1ccc(O)cc1", "anion": "[NH-]c1ccc(O)cc1", "electron_affinity_kj_per_mol": 132}
{"radical": "Nc1ccc([O])cc1", "anion": "Nc1ccc([O-])cc1", "electron_affinity_kj_per_mol": 172}
{"radical": "[O]Cc1ccc(O)cc1", "anion": "[O-]Cc1ccc(O)cc1", "electron_affinity_kj_per_mol": 207}
{"radical": "[O]c1ccc(CO)cc1", "anion": "[O-]c1ccc(CO)cc1", "electron_affinity_kj_per_mol": 239}
{"radical": "[O]c1ccc(Br)cc1", "anion": "[O-]c1ccc(Br)cc1", "electron_affinity_kj_per_mol": 246}
{"radical": "[O]c1ccc(Cl)cc1", "anion": "[O-]c1ccc(Cl)cc1", "electron_affinity_kj_per_mol": 241}
{"radical": "[O]c1ccc(F)cc1", "anion": "[O-]c1ccc(F)cc1", "electron_affinity_kj_per_mol": 222}
{"radical": "[O]c1ccc(O)cc1", "anion": "[O-]c1ccc(O)cc1", "electron_affinity_kj_per_mol": 191}